## Deprotonation enthalpies (calculated, isolated molecules, 298.15 K, machine-learned potential, ±0.5 kcal/mol)

### CC(=O)Nc1ccnc(C(=O)O)c1

ion formed: atom, deprotonation enthalpy (kcal/mol)
CC(=O)[N-]c1ccnc(C(=O)O)c1: N, 332.5
CC(=O)Nc1ccnc(C(=O)[O-])c1: O, 343.0
[CH2-]C(=O)Nc1ccnc(C(=O)O)c1: C, 352.1

### CC(=O)OC=CC[SiH3]

[CH2-]C(=O)OC=CC[SiH3]: C, 361.4

### CC(=O)c1ccnc(C=O)c1

[CH2-]C(=O)c1ccnc(C=O)c1: C, 350.3

### CSc1nc(C(=O)O)cs1

CSc1nc(C(=O)[O-])cs1: O, 339.1

### COCC(CN)CO

COCC(CN)C[O-]: O, 369.9
COCC(C[NH-])CO: N, 377.7

### C#CC(=C)COC=CCCl

[C-]#CC(=C)COC=CCCl: C, 366.0

### C=CCCc1cccc(CO)c1

C=CCCc1cccc(C[O-])c1: O, 368.4

### NCNC(=O)OCC=O

NCNC(=O)O[CH-]C=O: C, 346.2
NC[N-]C(=O)OCC=O: N, 348.8
[NH-]CNC(=O)OCC=O: N, 377.9

### O=C(CF)Nc1cccc(Br)c1

O=C(CF)[N-]c1cccc(Br)c1: N, 339.9
O=C([CH-]F)Nc1cccc(Br)c1: C, 362.4

### C=CC(OC=N)OC(C)=O

C=CC(OC=N)OC([CH2-])=O: C, 358.7